# Calculated isomers (gas phase, 298.15 K)

## C11H10ClN (±0.01 eV)

| isomer | relative enthalpy (eV) |
| --- | --- |
| C#CC/C(=N\C)c1ccc(Cl)cc1 | 0.000 |
| C#CC/C(=N/C)c1ccc(Cl)cc1 | 0.049 |

## C12H18NP (±0.01 eV)

| isomer | relative enthalpy (eV) |
| --- | --- |
| CP(C)[C@H]1CC[C@@H]1c1ccc(N)cc1 | 0.000 |
| CP(C)[C@H]1CC[C@H]1c1ccc(N)cc1 | 0.025 |

## C6H6ClNO (±0.008 eV)

| isomer | relative enthalpy (eV) |
| --- | --- |
| N#CC[C@H](C=O)/C=C\Cl | 0.000 |
| N#CC[C@H](C=O)/C=C/Cl | 0.039 |

## C10H20N2O (±0.01 eV)

| isomer | relative enthalpy (eV) |
| --- | --- |
| CC(C)(C)[C@H]1CCC[C@@H](C(N)=O)N1 | 0.000 |
| CC(C)(C)[C@H]1CCC[C@H](C(N)=O)N1 | 0.118 |

## C12H13F3O (±0.011 eV)

| isomer | relative enthalpy (eV) |
| --- | --- |
| OCC[C@H]1C[C@@H]1c1ccc(C(F)(F)F)cc1 | 0.000 |
| OCC[C@H]1C[C@H]1c1ccc(C(F)(F)F)cc1 | 0.041 |

## C8H11F2N (±0.02 eV)

| isomer | relative enthalpy (eV) |
| --- | --- |
| N#C[C@@H]1CC[C@H](C(F)F)CC1 | 0.000 |
| N#CC[C@H]1CC[C@@H](C(F)F)C1 | 0.218 |

## C6H10N2O2 (±0.009 eV)

| isomer | relative enthalpy (eV) |
| --- | --- |
| O=C(C/C=N\O)NC1CC1 | 0.000 |
| O=C(C/C=N/O)NC1CC1 | 0.038 |

## C11H8FN7O2 (±0.04 eV)

| isomer | relative enthalpy (eV) |
| --- | --- |
| O=C(Cc1ccoc1F)c1nc(/N=C/n2cnnc2)n[nH]1 | 0.000 |
| C=C(/C(F)=C/c1cnncc1/C=N/c1nnc[nH]1)[N+](=O)[O-] | 3.676 |